## Computed bond dissociation enthalpies (isolated molecules, 298.15 K, some bonds left out, from a machine-learned potential, ±0.02 eV)

### CSC(O)C=CC(=O)C1CCC1

bond	radicals formed	bond dissociation enthalpy (eV)
C-S	C[S] + O=C(C=C[CH]O)C1CCC1	1.893
C-H	CS[C](O)C=CC(=O)C1CCC1 + hydrogen atom, [H]	2.825
C-O	CS[CH]C=CC(=O)C1CCC1 + hydroxyl radical, [OH]	3.248
C-S	methyl radical, [CH3] + O=C(C=CC(O)[S])C1CCC1	3.278
C-C	CSC(O)C=C[C]=O + [CH]1CCC1	3.683
C-H	CSC(O)C=CC(=O)[C]1CCC1 + hydrogen atom, [H]	3.902
C-H	[CH2]SC(O)C=CC(=O)C1CCC1 + hydrogen atom, [H]	4.151
C-C	CS[CH]O + [CH]=CC(=O)C1CCC1	4.157
C-C	[CH]=CC(O)SC + O=[C]C1CCC1	4.224
C-H	CSC(O)C=CC(=O)C1[CH]CC1 + hydrogen atom, [H]	4.338
C-H	CSC(O)C=CC(=O)C1C[CH]C1 + hydrogen atom, [H]	4.342
O-H	CSC([O])C=CC(=O)C1CCC1 + hydrogen atom, [H]	4.485
C-H	CSC(O)[C]=CC(=O)C1CCC1 + hydrogen atom, [H]	4.653
C-H	CSC(O)C=[C]C(=O)C1CCC1 + hydrogen atom, [H]	4.718

### C#CCC(C=CC(C)=O)OC=C

bond	radicals formed	bond dissociation enthalpy (eV)
C-O	C#CC[CH]C=CC(C)=O + C=C[O]	2.163
C-C	C#C[CH2] + C=CO[CH]C=CC(C)=O	2.535
C-H	C#CC[C](C=CC(C)=O)OC=C + hydrogen atom, [H]	3.517
C-C	C#CCC(C=C[C]=O)OC=C + methyl radical, [CH3]	3.666
C-H	C#C[CH]C(C=CC(C)=O)OC=C + hydrogen atom, [H]	3.910
C-H	C#CCC(C=CC([CH2])=O)OC=C + hydrogen atom, [H]	4.182
C-C	[CH]=CC(CC#C)OC=C + acetyl radical, C[C]=O	4.203
C-C	C#CC[CH]OC=C + [CH]=CC(C)=O	4.291
C-O	C#CCC([O])C=CC(C)=O + vinyl radical, [CH]=C	4.424
C-H	C#CCC([C]=CC(C)=O)OC=C + hydrogen atom, [H]	4.724
C-H	C#CCC(C=[C]C(C)=O)OC=C + hydrogen atom, [H]	4.776
C-H	C#CCC(C=CC(C)=O)O[C]=C + hydrogen atom, [H]	4.780
C-H	[CH]=COC(C=CC(C)=O)CC#C + hydrogen atom, [H]	4.942
C-C	[C]#C + [CH2]C(C=CC(C)=O)OC=C	5.464
C-H	[C]#CCC(C=CC(C)=O)OC=C + hydrogen atom, [H]	5.792

### COC(=O)c1cccc2ccc(C(=O)O)cc12

bond	radicals formed	bond dissociation enthalpy (eV)
C-O	methyl radical, [CH3] + [O]C(=O)c1cccc2ccc(C(=O)O)cc12	3.765
C-O	methoxy radical, C[O] + O=[C]c1cccc2ccc(C(=O)O)cc12	4.275
C-H	[CH2]OC(=O)c1cccc2ccc(C(=O)O)cc12 + hydrogen atom, [H]	4.303
C-C	CO[C]=O + O=C(O)c1ccc2ccc[c]c2c1	4.562
C-C	COC(=O)c1cccc2cc[c]cc12 + O=[C]O	4.625
C-O	COC(=O)c1cccc2ccc([C]=O)cc12 + hydroxyl radical, [OH]	4.739
O-H	COC(=O)c1cccc2ccc(C([O])=O)cc12 + hydrogen atom, [H]	4.748
C-H	COC(=O)c1[c]ccc2ccc(C(=O)O)cc12 + hydrogen atom, [H]	4.907
C-H	COC(=O)c1c[c]cc2ccc(C(=O)O)cc12 + hydrogen atom, [H]	4.908
C-H	COC(=O)c1cc[c]c2ccc(C(=O)O)cc12 + hydrogen atom, [H]	4.911
C-H	COC(=O)c1cccc2[c]cc(C(=O)O)cc12 + hydrogen atom, [H]	4.917
C-H	COC(=O)c1cccc2ccc(C(=O)O)[c]c12 + hydrogen atom, [H]	4.918
C-H	COC(=O)c1cccc2c[c]c(C(=O)O)cc12 + hydrogen atom, [H]	4.971

### NCCC(=O)COS(=O)(=O)O

bond	radicals formed	bond dissociation enthalpy (eV)
C-C	[CH2]N + [CH2]C(=O)COS(=O)(=O)O	3.464
C-O	[CH2]C(=O)CCN + [O]S(=O)(=O)O	3.805
C-N	amino radical, [NH2] + [CH2]CC(=O)COS(=O)(=O)O	3.844
O-S	NCCC(=O)C[O] + O=[S](=O)O	3.857
C-C	NCC[C]=O + [CH2]OS(=O)(=O)O	3.882
C-H	NCCC(=O)[CH]OS(=O)(=O)O + hydrogen atom, [H]	3.964
C-C	[CH2]CN + O=[C]COS(=O)(=O)O	3.982
C-H	N[CH]CC(=O)COS(=O)(=O)O + hydrogen atom, [H]	4.025
C-H	NC[CH]C(=O)COS(=O)(=O)O + hydrogen atom, [H]	4.049
O-S	NCCC(=O)CO[S](=O)=O + hydroxyl radical, [OH]	4.251
N-H	[NH]CCC(=O)COS(=O)(=O)O + hydrogen atom, [H]	4.407
O-H	NCCC(=O)COS([O])(=O)=O + hydrogen atom, [H]	4.547

### CC(=NO)S(C)=O

bond	radicals formed	bond dissociation enthalpy (eV)
C-S	CC(=NO)[S]=O + methyl radical, [CH3]	2.214
C-S	C[C]=NO + C[S]=O	2.439
O-H	CC(=N[O])S(C)=O + hydrogen atom, [H]	3.644
C-H	[CH2]C(=NO)S(C)=O + hydrogen atom, [H]	3.838
C-C	methyl radical, [CH3] + CS(=O)[C]=NO	4.238
C-H	[CH2]S(=O)C(C)=NO + hydrogen atom, [H]	4.389

### CC(=O)Nc1cccc(C(=O)NCBr)c1

bond	radicals formed	bond dissociation enthalpy (eV)
C-Br	[CH2]NC(=O)c1cccc(NC(C)=O)c1 + bromine atom, [Br]	2.777
C-N	acetyl radical, C[C]=O + [NH]c1cccc(C(=O)NCBr)c1	3.653
C-C	methyl radical, [CH3] + O=[C]Nc1cccc(C(=O)NCBr)c1	3.849
C-N	CC(=O)Nc1cccc(C([NH])=O)c1 + [CH2]Br	4.125
C-H	CC(=O)Nc1cccc(C(=O)N[CH]Br)c1 + hydrogen atom, [H]	4.156
C-N	CC(=O)Nc1cccc([C]=O)c1 + [NH]CBr	4.205
N-H	CC(=O)[N]c1cccc(C(=O)NCBr)c1 + hydrogen atom, [H]	4.223
C-H	[CH2]C(=O)Nc1cccc(C(=O)NCBr)c1 + hydrogen atom, [H]	4.261
C-C	CC(=O)Nc1c[c]ccc1 + O=[C]NCBr	4.498
N-H	CC(=O)Nc1cccc(C(=O)[N]CBr)c1 + hydrogen atom, [H]	4.676
C-H	CC(=O)Nc1[c]c(C(=O)NCBr)ccc1 + hydrogen atom, [H]	4.772
C-N	CC([NH])=O + O=C(NCBr)c1c[c]ccc1	4.823
C-H	CC(=O)Nc1cc[c]c(C(=O)NCBr)c1 + hydrogen atom, [H]	4.855
C-H	CC(=O)Nc1c[c]cc(C(=O)NCBr)c1 + hydrogen atom, [H]	4.905
C-H	CC(=O)Nc1[c]ccc(C(=O)NCBr)c1 + hydrogen atom, [H]	4.910